# Reaction energies, computed (isolated molecules, 298.15 K, machine-learned potential, ±0.8 kcal/mol)

reaction	type	ΔH (kcal/mol)
CSCSCCc1ccccc1 + OO (hydrogen peroxide) ⇌ CS(=O)CSCCc1ccccc1 + O (water)	oxidation of the sulfur atom with hydrogen peroxide	-51.8
CSCSCCc1ccccc1 + ClCl (chlorine) ⇌ CSCSCC(Cl)c1ccccc1 + Cl (hydrogen chloride)	chlorination of a saturated carbon	-28.7
CSCSCCc1ccccc1 + C (methane) ⇌ CCSCSC + Cc1ccccc1 (toluene)	exchange of groups with methane	4.2
CSCSCCc1ccccc1 + ClCl (chlorine) ⇌ CSC(Cl)SCCc1ccccc1 + Cl (hydrogen chloride)	chlorination of a saturated carbon	-27.0